Relaxed molecules, computed positions (Å). Atoms in the order of the SMILES, hydrogens last

Positions:
O1 -0.837 -0.253 -2.996
C2 -0.778 0.566 -2.119
O3 -1.421 1.748 -2.175
C4 0.022 0.424 -0.838
C5 0.819 -0.882 -0.853
C6 1.695 -0.991 0.357
C7 3.070 -1.473 0.259
O8 2.796 -0.075 0.397
C9 -0.860 0.549 0.355
C10 -0.891 1.408 1.402
C11 -1.972 0.981 2.241
C12 -2.510 -0.104 1.634
O13 -1.843 -0.388 0.481
H14 -1.903 1.753 -3.011
H15 0.716 1.267 -0.802
H16 1.431 -0.912 -1.753
H17 0.131 -1.727 -0.895
H18 1.191 -1.094 1.312
H19 3.454 -1.766 -0.710
H20 3.543 -1.930 1.118
H21 -0.225 2.238 1.556
H22 -2.301 1.422 3.163
H23 -3.326 -0.757 1.876

SMILES: O=C(O)[C@H](C[C@H]1CO1)c1ccco1

---

Positions:
C1 -2.958 -1.607 2.603
C2 -1.999 -1.925 1.490
O3 -1.957 -3.032 0.986
C4 -1.093 -0.801 1.042
C5 -0.332 -1.066 -0.263
N6 -1.297 -1.218 -1.332
O7 0.510 -2.200 -0.091
C8 0.567 0.115 -0.566
C9 0.039 1.279 -1.122
C10 0.841 2.386 -1.361
C11 2.201 2.354 -1.049
N12 3.000 3.487 -1.233
C13 2.731 1.191 -0.490
C14 1.924 0.088 -0.250
H15 -3.714 -0.916 2.231
H16 -2.439 -1.109 3.421
H17 -3.436 -2.517 2.954
H18 -0.369 -0.629 1.844
H19 -1.682 0.113 0.952
H20 -1.848 -2.053 -1.171
H21 -0.802 -1.344 -2.205
H22 -0.080 -2.921 0.157
H23 -1.010 1.312 -1.381
H24 0.412 3.281 -1.792
H25 2.675 4.104 -1.959
H26 3.979 3.283 -1.345
H27 3.784 1.152 -0.242
H28 2.349 -0.810 0.173

SMILES: CC(=O)C[C@](N)(O)c1ccc(N)cc1